**Effects of one substituent (calculated, isolated molecules, 298.15 K, ±0.02 eV)**

Bond dissociation enthalpy

substituent: molecule | product | bond dissociation enthalpy (eV)
H: O=C(O)Cc1cc[nH]n1 | O=C(O)Cc1[c]c[nH]n1 + [H] | 5.248
dimethylphosphino: CP(C)c1cc(CC(=O)O)n[nH]1 | CP(C)c1[c]c(CC(=O)O)n[nH]1 + [H] | 5.243
aminomethyl: NCc1cc(CC(=O)O)n[nH]1 | NCc1[c]c(CC(=O)O)n[nH]1 + [H] | 5.258
dihydroxyboryl: O=C(O)Cc1cc(B(O)O)[nH]n1 | O=C(O)Cc1[c]c(B(O)O)[nH]n1 + [H] | 5.235
4-fluorophenyl: O=C(O)Cc1cc(-c2ccc(F)cc2)[nH]n1 | O=C(O)Cc1[c]c(-c2ccc(F)cc2)[nH]n1 + [H] | 5.240

substituent: molecule | product | bond dissociation enthalpy (eV)
bromo: O=C(O)N(F)Br | O=[C]O + F[N]Br | 2.782
silyl: O=C(O)N(F)[SiH3] | O=[C]O + F[N][SiH3] | 3.924
phenoxy: O=C(O)N(F)Oc1ccccc1 | O=[C]O + F[N]Oc1ccccc1 | 2.652
2-furyl: O=C(O)N(F)c1ccco1 | O=[C]O + F[N]c1ccco1 | 2.729
H: O=C(O)NF | O=[C]O + [NH]F | 3.520

Proton affinity

substituent: molecule | product | proton affinity (eV)
cyclopropyl: C#Cc1ccnc(C2CC2)n1 | C#Cc1cc[nH+]c(C2CC2)n1 | 9.504
ethynyl: C#Cc1ccnc(C#C)n1 | C#Cc1cc[nH+]c(C#C)n1 | 9.336
chloromethyl: C#Cc1ccnc(CCl)n1 | C#Cc1cc[nH+]c(CCl)n1 | 9.421
cyano: C#Cc1ccnc(C#N)n1 | C#Cc1cc[nH+]c(C#N)n1 | 8.728
4-cyanophenyl: C#Cc1ccnc(-c2ccc(C#N)cc2)n1 | C#Cc1cc[nH+]c(-c2ccc(C#N)cc2)n1 | 9.224